**Geometry, calculated (isolated molecules, Å, at the energy minimum)**

C=CCN(C)/C=C/c1ccccc1, C12H15N

Rotational constants (GHz): 2.069, 0.308, 0.301

28
C12H15N
N -0.426 -1.721 -0.883
H 1.404 -0.652 0.825
H -0.207 -2.419 -4.635
H 0.687 -3.353 -1.499
H 2.096 3.193 3.473
C 0.814 -2.462 -0.888
H -1.309 -2.653 -2.520
C 1.215 2.701 3.084
H 2.344 1.276 1.948
C -1.031 1.411 2.088
C 0.047 -1.400 -4.368
H -0.163 3.993 4.111
C 1.355 1.616 2.227
H -2.161 2.828 3.224
H -1.439 -0.069 -0.173
H 1.654 -1.882 -1.288
H -1.915 0.891 1.743
H -0.063 0.137 -2.947
C 0.435 -0.171 0.790
C -0.500 -0.604 -0.078
H 1.055 -2.767 0.129
H 0.612 -0.825 -5.087
C -1.111 -1.640 -2.166
C -1.172 2.500 2.938
C -0.051 3.153 3.441
C -0.334 -0.882 -3.203
C 0.237 0.956 1.702
H -2.073 -1.156 -1.989

C=CN(C)CC(C)=O, C6H11NO

Rotational constants (GHz): 2.895, 1.512, 1.283

19
C6H11NO
N 0.798 -0.154 -0.065
O -2.500 0.631 -1.139
H -1.472 -0.907 1.276
C -0.171 0.202 -1.073
H 1.890 -1.532 -1.187
C 0.881 0.694 1.030
H -0.087 1.245 -1.397
C -1.618 -0.045 -0.659
C -1.883 -1.169 0.301
H -2.954 -1.332 0.376
H 2.590 0.098 -1.183
C 0.040 1.690 1.339
H -1.377 -2.077 -0.025
H 0.000 -0.433 -1.946
H 1.703 0.456 1.694
H 0.184 2.227 2.263
C 2.063 -0.648 -0.577
H -0.791 1.981 0.714
H 2.703 -0.928 0.257

C=CN(C)CC(F)F, C5H9F2N

Rotational constants (GHz): 3.697, 1.185, 1.077

17
C5H9F2N
H 0.033 0.627 -1.816
N -0.121 -0.647 -0.123
C 1.029 -0.559 0.741
H -3.311 0.400 0.282
H -2.385 0.384 -1.319
H 0.779 -0.982 1.715
C -2.397 0.207 -0.255
H 1.855 -1.135 0.323
H -1.399 -0.412 1.487
H -0.688 -0.968 -2.093
C -1.335 -0.264 0.415
F 2.527 0.841 1.882
H 0.740 1.531 1.328
C 1.517 0.855 0.973
C 0.080 -0.431 -1.539
H 1.054 -0.819 -1.823
F 2.022 1.372 -0.179

C=CN(C)C[C@H]1CO1, C6H11NO

Rotational constants (GHz): 4.500, 1.179, 1.107

19
C6H11NO
N 0.382 0.928 0.144
H 0.663 0.315 -1.823
H 0.385 1.115 2.901
C -0.593 -2.040 -1.987
H -1.373 -1.217 -0.108
H 2.206 -0.034 -0.072
H 1.264 -0.614 1.308
C -0.559 1.435 1.021
C -0.458 1.510 2.357
H -1.436 1.836 0.526
C -0.634 -1.077 -0.890
C -0.129 0.328 -1.072
O 0.364 -2.104 -0.927
H -0.192 -1.729 -2.944
H -1.237 2.003 2.915
H -1.303 -2.856 -2.011
H 2.054 0.973 1.379
C 1.535 0.273 0.726
H -0.940 0.957 -1.444

C=CN(C)CCC, C6H13N

Rotational constants (GHz): 5.083, 1.392, 1.249

20
C6H13N
H 3.259 0.223 -0.551
H 1.129 -1.039 -0.962
H 0.385 0.409 -1.611
H -1.498 1.713 0.186
N -0.602 0.003 0.919
C 1.129 0.051 -0.897
H -1.566 -1.626 1.782
C -2.912 0.159 0.164
C 0.708 0.473 0.507
H 0.707 1.563 0.574
H 1.441 0.111 1.233
H 2.808 0.284 -2.252
H 2.523 1.678 -1.215
H -3.156 -0.878 0.334
H -3.696 0.811 -0.186
C 2.507 0.589 -1.251
H -0.919 -1.959 0.170
C -1.691 0.666 0.391
C -0.735 -1.422 1.108
H 0.178 -1.806 1.558

C=CN(C)CCC(C)=O, C7H13NO

Rotational constants (GHz): 2.477, 1.056, 0.866

22
C7H13NO
C -2.374 1.950 -0.616
H -3.309 1.581 -0.193
H 1.571 -0.086 -2.057
C 1.118 -0.700 2.377
N 1.162 -0.403 -0.045
H -0.082 -2.026 0.427
H 2.663 0.158 1.249
H -1.884 2.544 0.155
H 2.503 -1.420 -1.341
H -1.177 0.219 1.045
O -0.949 0.726 -2.078
H 0.150 -1.173 2.430
C 2.086 -0.422 -1.161
C -0.072 -1.142 -0.219
H 2.909 0.260 -0.956
H -2.195 -0.859 0.112
C -1.476 0.801 -0.989
H -0.123 -1.479 -1.252
H -2.572 2.569 -1.485
C 1.688 -0.314 1.223
H 1.640 -0.520 3.303
C -1.277 -0.264 0.071